Calculated reaction thermochemistry (isolated molecules, 298.15 K, machine-learned potential, ±0.04 eV):

reaction	heat of reaction (eV)
CN(C)c1cccc(C(=O)NCS)c1 + nitric acid, O[N+](=O)[O-] = CN(C)c1cc(C(=O)NCS)ccc1[N+](=O)[O-] + water, O	-1.065